# Conformers (calculated, gas phase, atoms numbered as in the SMILES, hydrogens last, ±0.1 kcal/mol)

## C=CCNC(=S)Nc1ccc(N)cc1

| conformer | shape | relative energy (kcal/mol) |
| --- | --- | --- |
| 1 | C1-C2-C3-N4 120°; C2-C3-N4-C5 87°; C3-N4-C5-S6 6°; N4-C5-N7-C8 2°; C5-N7-C8-C9 116° | 0.00 |
| 2 | C1-C2-C3-N4 119°; C2-C3-N4-C5 155°; C3-N4-C5-S6 -4°; N4-C5-N7-C8 0°; C5-N7-C8-C9 -115° | 0.33 |
| 3 | C1-C2-C3-N4 -10°; C2-C3-N4-C5 156°; C3-N4-C5-S6 -4°; N4-C5-N7-C8 7°; C5-N7-C8-C9 62° | 0.44 |
| 4 | C1-C2-C3-N4 118°; C2-C3-N4-C5 137°; C3-N4-C5-S6 0°; N4-C5-N7-C8 1°; C5-N7-C8-C9 66° | 0.45 |
| 5 | C1-C2-C3-N4 -116°; C2-C3-N4-C5 86°; C3-N4-C5-S6 8°; N4-C5-N7-C8 -1°; C5-N7-C8-C9 116° | 1.23 |

## CC(=O)N/C=C/COO

| conformer | shape | relative energy (kcal/mol) |
| --- | --- | --- |
| 1 | C1-C2-N4-C5 178°; C2-N4-C5-C6 -179°; C5-C6-C7-O8 111°; C6-C7-O8-O9 -72°; C7-O8-O9-H18 87° | 0.00 |
| 2 | C1-C2-N4-C5 -178°; C2-N4-C5-C6 178°; C5-C6-C7-O8 -113°; C6-C7-O8-O9 -171°; C7-O8-O9-H18 -116° | 0.46 |
| 3 | C1-C2-N4-C5 179°; C2-N4-C5-C6 -178°; C5-C6-C7-O8 119°; C6-C7-O8-O9 -66°; C7-O8-O9-H18 -117° | 0.54 |
| 4 | C1-C2-N4-C5 177°; C2-N4-C5-C6 -179°; C5-C6-C7-O8 109°; C6-C7-O8-O9 69°; C7-O8-O9-H18 -119° | 0.88 |
| 5 | C1-C2-N4-C5 0°; C2-N4-C5-C6 177°; C5-C6-C7-O8 -109°; C6-C7-O8-O9 71°; C7-O8-O9-H18 -94° | 1.11 |

## CC(=O)N/C=C\COO

| conformer | shape | relative energy (kcal/mol) |
| --- | --- | --- |
| 1 | C1-C2-N4-C5 178°; C2-N4-C5-C6 -179°; C5-C6-C7-O8 -33°; C6-C7-O8-O9 -68°; C7-O8-O9-H18 76°; hydrogen bond N4-H···O8 2.09 Å | 0.00 |
| 2 | C1-C2-N4-C5 -173°; C2-N4-C5-C6 -175°; C5-C6-C7-O8 -56°; C6-C7-O8-O9 172°; C7-O8-O9-H18 114°; hydrogen bond N4-H···O8 2.19 Å | 0.54 |
| 3 | C1-C2-N4-C5 -172°; C2-N4-C5-C6 -175°; C5-C6-C7-O8 -56°; C6-C7-O8-O9 172°; C7-O8-O9-H18 114°; hydrogen bond N4-H···O8 2.18 Å | 0.54 |
| 4 | C1-C2-N4-C5 175°; C2-N4-C5-C6 180°; C5-C6-C7-O8 24°; C6-C7-O8-O9 67°; C7-O8-O9-H18 116°; hydrogen bond N4-H···O8 2.08 Å | 0.55 |
| 5 | C1-C2-N4-C5 -178°; C2-N4-C5-C6 -173°; C5-C6-C7-O8 -57°; C6-C7-O8-O9 172°; C7-O8-O9-H18 113°; hydrogen bond N4-H···O8 2.19 Å | 0.56 |